**Proton affinities (computed, gas phase, 298.15 K, machine-learned potential, ±3 kJ/mol)**

C#Cc1ccc(C(=O)O)nc1OCc1cc[nH]c1Cc1cocn1

| ion formed | atom | proton affinity (kJ/mol) |
| --- | --- | --- |
| C#Cc1ccc(C(=O)O)nc1OCc1cc[nH]c1Cc1coc[nH+]1 | N | 971 |
| C#Cc1ccc(C(=O)O)[nH+]c1OCc1cc[nH]c1Cc1cocn1 | N | 968 |

C#Cc1ccc(C(C)c2ccnnn2)cc1Oc1cnc[nH]1

| ion formed | atom | proton affinity (kJ/mol) |
| --- | --- | --- |
| C#Cc1ccc(C(C)c2ccnnn2)cc1Oc1c[nH+]c[nH]1 | N | 1023 |
| C#Cc1ccc(C(C)c2ccn[nH+]n2)cc1Oc1cnc[nH]1 | N | 948 |
| C#Cc1ccc(C(C)c2cc[nH+]nn2)cc1Oc1cnc[nH]1 | N | 922 |
| C#Cc1ccc(C(C)c2ccnn[nH+]2)cc1Oc1cnc[nH]1 | N | 913 |
| C#Cc1ccc(C(C)c2ccnnn2)cc1[OH+]c1cnc[nH]1 | O | 793 |

C#Cc1ccc(C=Cc2ccc(S(N)(=O)=O)nc2N)cc1C

| ion formed | atom | proton affinity (kJ/mol) |
| --- | --- | --- |
| C#Cc1ccc(C=Cc2ccc(S(N)(=O)=O)[nH+]c2N)cc1C | N | 947 |
| C#Cc1ccc(C=Cc2ccc(S(N)(=O)=O)nc2[NH3+])cc1C | N | 892 |
| C#Cc1ccc(C=Cc2ccc(S(N)(=O)=[OH+])nc2N)cc1C | O | 868 |

C#Cc1ccc(Cl)c(NC(=O)C2CCCC2[N+](=O)[O-])c1CC

| ion formed | atom | proton affinity (kJ/mol) |
| --- | --- | --- |
| C#Cc1ccc(Cl)c(NC(=[OH+])C2CCCC2[N+](=O)[O-])c1CC | O | 902 |